Enthalpies of isomers, calculated (gas phase, 298.15 K)

C9H13NOS (±0.2 kcal/mol):

isomer: ΔH relative to the lowest isomer listed (kcal/mol)
- CC(C)(C)/C=C\c1csnc1O: 5.5
- CC(C)(C)/C=C/c1csnc1O: 0.0

C13H21N3O3 (±0.3 kcal/mol):

- CCOCO[C@H]1C[C@H](C[C@@H](NO)c2ccnnc2)C1: 4.3
- CCOCO[C@H]1C[C@@H](C[C@@H](NO)c2ccnnc2)C1: 0.0

C6H9NO2 (±0.19 kcal/mol):

- NC(=O)[C@@H]1O[C@H]1C1CC1: 0.0
- NC(=O)[C@@H]1O[C@@H]1C1CC1: 1.1

C8H12O3 (±0.2 kcal/mol):

- CC(=O)OCO/C=C\C1CC1: 0.0
- CC(=O)OCO/C=C/C1CC1: 1.4

C13H12N4O2 (±0.3 kcal/mol):

- O=C(Nc1ccncc1)Nc1cccc(/C=N/O)c1: 0.0
- O=C(Nc1ccncc1)Nc1cccc(/C=N\O)c1: 1.4

C10H15N3O3S (±0.3 kcal/mol):

- CS(=O)(=O)CCOC1(/C=C/n2ccnn2)CC1: 0.0
- CS(=O)(=O)CCOC1(/C=C\n2ccnn2)CC1: 1.3

C8H8ClF3N6O2 (±0.3 kcal/mol):

- C#Cn1nnnc1O[C@@]1(Cl)CCN[C@@H]1NOC(F)(F)F: 1.3
- C#Cn1nnnc1O[C@@]1(Cl)CCN[C@H]1NOC(F)(F)F: 0.0

C14H18N2OS (±0.8 kcal/mol):

- CC(C)c1c[nH]c(OCC/C=C\c2ccsc2)n1: 0.0
- c1cc(OC2CCCNCCC2)c2csnc2c1: 4.0